A distorted molecule, computed positions (Å), relaxed positions (Å), forces (kJ/mol/Å, ±0.9) and work on the way back, half of force times distance (kJ/mol). Atoms in the order of the SMILES, hydrogens last

CS[C@@H]1O[C@@H]1CC(=O)O:

atom x y z x0 y0 z0 Fx Fy Fz work
C1 1.031 -1.001 -2.700 1.091 -1.079 -2.786 364.5 -152.6 -197.9 25.4
S2 0.729 -1.222 -0.960 0.794 -1.144 -1.009 -81.5 215.7 21.6 5.2
C3 -0.755 -0.075 -0.858 -0.673 -0.157 -0.976 706.8 -434.6 -624.2 83.6
O4 -0.654 1.467 -1.301 -0.549 1.262 -1.140 -81.4 -315.5 227.2 46.4
C5 -1.066 0.793 0.000 -0.956 0.753 0.133 274.7 764.9 851.1 56.4
C6 -0.003 1.082 1.274 0.004 0.985 1.261 -411.4 -34.4 123.2 -0.6
C7 -0.259 -0.026 2.578 -0.307 0.103 2.437 354.5 940.3 -462.1 84.7
O8 -1.096 -0.768 2.464 -1.193 -0.710 2.487 -464.9 -586.8 78.9 6.4
O9 0.537 0.329 3.586 0.538 0.329 3.460 -44.5 -105.4 -20.6 1.3
H10 1.193 -0.097 -3.309 1.249 -0.052 -3.103 -50.6 68.6 146.7 15.2
H11 2.228 -1.440 -2.884 1.990 -1.659 -2.977 -344.9 46.2 53.9 33.5
H12 0.292 -1.552 -3.271 0.260 -1.520 -3.331 25.3 -50.7 -8.9 -0.9
H13 -1.486 -0.518 -1.324 -1.511 -0.580 -1.519 -360.8 -215.9 -277.7 38.3
H14 -2.036 0.760 0.302 -2.001 0.924 0.367 -269.8 96.5 71.6 5.5
H15 0.871 0.636 1.046 1.028 0.799 0.941 327.9 -30.9 -156.1 31.4
H16 0.038 2.159 1.616 -0.044 2.025 1.588 4.0 -142.5 -45.9 10.0
H17 0.215 -0.380 4.126 0.281 -0.278 4.167 51.9 -63.0 219.2 3.0

Sum of the work: 444.9 kJ/mol. Energy above the relaxed shape: 464.9 kJ/mol